# Reaction energies (calculated, gas phase, 298.15 K, from a machine-learned potential, ±4 kJ/mol)

reaction: type | reaction enthalpy (kJ/mol)
- C#CCc1ccc(-c2ccc(F)cc2)s1 + chlorine, ClCl = C#CCc1ccc(-c2ccc(F)cc2Cl)s1 + hydrogen chloride, Cl: chlorination of the aromatic ring | -113
- C#CCc1ccc(-c2ccc(F)cc2)s1 + hydrogen, [H][H] = C=CCc1ccc(-c2ccc(F)cc2)s1: hydrogenation of the C#C bond to C=C | -175
- C#CCc1ccc(-c2ccc(OC)cc2)s1 + nitric acid, O[N+](=O)[O-] = C#CCc1cc([N+](=O)[O-])c(-c2ccc(OC)cc2)s1 + water, O: nitration of the aromatic ring with nitric acid | -110
- C#CCc1ccc(-c2ccc(OC)cc2)s1 + chlorine, ClCl = C#CCc1ccc(-c2ccc(OCCl)cc2)s1 + hydrogen chloride, Cl: chlorination of a saturated carbon | -124
- C#CCc1ccc(C#C)s1 + methane, C = propyne, C#CC + C#Cc1ccc(C)s1: exchange of groups with methane | -1
- C#CCc1ccc(C#C)s1 + nitric acid, O[N+](=O)[O-] = C#CCc1cc([N+](=O)[O-])c(C#C)s1 + water, O: nitration of the aromatic ring with nitric acid | -110